Calculated reaction energies (isolated molecules, 298.15 K, ±0.5 kcal/mol):

reaction,type,heat of reaction (kcal/mol),Gibbs energy of reaction (kcal/mol)
C=CC(=O)OC + O (water) -> COC(=O)C(C)O,reverse of the loss of water,-11.8,-0.8
CC(O)C(=O)OCCl + Cl (hydrogen chloride) -> COC(=O)C(C)O + ClCl (chlorine),reverse of the chlorination of a saturated carbon,27.7,27.2
CC (ethane) + COC(=O)CO -> COC(=O)C(C)O + C (methane),reverse of the exchange of groups with methane,-6.2,-5.2
CCO (ethanol) + COC(C)=O (methyl acetate) -> COC(=O)C(C)O + C (methane),reverse of the exchange of groups with methane,-5.8,-3.0
COC(=O)C(C)=O + [H][H] (hydrogen) -> COC(=O)C(C)O,reverse of the loss of hydrogen from the alcohol,-21.3,-12.2
CC(O)C(=O)O (lactic acid) + CO (methanol) -> COC(=O)C(C)O + O (water),reverse of the hydrolysis of the C(=O)-O bond,-5.2,-4.0
COC(=O)C(C)(O)Cl + Cl (hydrogen chloride) -> COC(=O)C(C)O + ClCl (chlorine),reverse of the chlorination of a saturated carbon,32.1,31.1